Reaction enthalpies from bond strengths (computed, isolated molecules, 298.15 K, bond dissociation enthalpies in kcal/mol, ±0.5 kcal/mol)

CCc1cnc(F)cn1 + water (O) -> CCc1cnc(O)cn1 + hydrogen fluoride (F): ΔH -6.5 kcal/mol
  broken: C-F in CCc1cnc(F)cn1 125.1, O-H in water (O) 118.6
  formed: C-O in CCc1cnc(O)cn1 113.9, F-H in hydrogen fluoride (F) 136.3